## Isomers, calculated (gas phase, 298.15 K)

### C9H9NOS (±2 kJ/mol)

| isomer | ΔH relative to the lowest isomer listed (kJ/mol) |
| --- | --- |
| CC(=O)/N=C/C=C/c1cccs1 | 0.0 |
| N#CC[C@H](O)/C=C/c1cccs1 | 17.2 |
| O=C[C@H](/C=C\S)c1ccncc1 | 33.2 |
| N#CC/C=C/[C@H](O)c1cccs1 | 36.5 |
| CC(=O)/C=C/C=N/c1cccs1 | 38.2 |
| N#CCCO/C=C/c1cccs1 | 54.9 |

### C13H23N3O3S (±4 kJ/mol)

| isomer | ΔH relative to the lowest isomer listed (kJ/mol) |
| --- | --- |
| NS(=O)(=O)[C@H]1CNC[C@H](C(=O)N[C@@H]2C[C@H]3CCC[C@H]32)C1 | 0.0 |
| CS[C@@H]1CO[C@H](/N=C\[C@H]2CCCN[C@@H]2NC(C)=O)OC1 | 47.3 |
| CC(C)(C)n1ccc(S(=O)(=O)N[C@H]2CCCCCO2)n1 | 73.7 |
| O=C(N[C@H]1SCO[C@@]2(NO)CCN[C@@H]12)C1CCCCC1 | 99.4 |
| CS[C@H]1C[C@H](C(=O)N[C@H]2O[C@H]3[C@@H]2CC[C@H]3NO)CCN1 | 172.8 |

### C10H15F3Si (±1 kJ/mol)

| isomer | ΔH relative to the lowest isomer listed (kJ/mol) |
| --- | --- |
| C[Si](C)(C)[C@@H]1C=C[C@H](C(F)(F)F)C=C1 | 0.0 |
| C[Si](C)(C)[C@@H]1C=C[C@@H](C(F)(F)F)C=C1 | 0.7 |

### C6H5FN2O2 (±2 kJ/mol)

| isomer | ΔH relative to the lowest isomer listed (kJ/mol) |
| --- | --- |
| CC(=O)Oc1nccc(F)n1 | 0.0 |
| COC(=O)c1cncnc1F | 35.5 |
| COC(=O)c1cnncc1F | 157.8 |
| O=[N+]([O-])Nc1ccc(F)cc1 | 349.5 |

### C9H14OSi (±2 kJ/mol)

| isomer | ΔH relative to the lowest isomer listed (kJ/mol) |
| --- | --- |
| C[Si](C)(C)c1ccc(O)cc1 | 0.0 |
| CC[SiH2]COc1ccccc1 | 156.7 |
| c1coc([SiH2]CC2CCC2)c1 | 243.8 |

### C15H32BrNSSi2 (±1.3 kJ/mol)

| isomer | ΔH relative to the lowest isomer listed (kJ/mol) |
| --- | --- |
| C[C@]1([Si](C)(C)C)[C@H](CN)[C@@H]([Si](C)(C)C)[C@@]2(Br)CCS[C@H]21 | 0.0 |
| C[C@]1([Si](C)(C)C)[C@H](CN)[C@H]([Si](C)(C)C)[C@@]2(Br)CCS[C@H]21 | 9.6 |
| C[C@]1([Si](C)(C)C)[C@H](CN)[C@@H]([Si](C)(C)C)[C@]2(Br)CCS[C@H]21 | 35.9 |
| C[C@]1([Si](C)(C)C)[C@H](CN)[C@H]([Si](C)(C)C)[C@]2(Br)CCS[C@H]21 | 50.2 |

### C6H9NO3 (±0.8 kJ/mol)

| isomer | ΔH relative to the lowest isomer listed (kJ/mol) |
| --- | --- |
| CC(=O)C/C=C/C[N+](=O)[O-] | 0.0 |
| CC(=O)C/C=C\C[N+](=O)[O-] | 5.2 |

### C10H15NS (±0.9 kJ/mol)

| isomer | ΔH relative to the lowest isomer listed (kJ/mol) |
| --- | --- |
| C#C[C@H]1C[C@H]2SCC[C@H]2[C@@H](C)N1 | 0.0 |
| C#C[C@H]1C[C@H]2SCC[C@@H]2[C@@H](C)N1 | 0.7 |
| C#C[C@H]1C[C@H]2SCC[C@H]2[C@H](C)N1 | 8.6 |
| C#C[C@H]1C[C@H]2SCC[C@@H]2[C@H](C)N1 | 13.3 |